# Electron affinities of radicals, calculated (gas phase, 298.15 K, ±2 kJ/mol)

| radical | anion | electron affinity (kJ/mol) |
| --- | --- | --- |
| [CH2]C(=O)C1CC(O)CCC1=O | [CH2-]C(=O)C1CC(O)CCC1=O | 262.8 |
| CC(=O)[C]1CC(O)CCC1=O | CC(=O)[C-]1CC(O)CCC1=O | 266.2 |
| CC(=O)C1CC([O])CCC1=O | CC(=O)C1CC([O-])CCC1=O | 253.3 |
| CC(=O)C1CC(O)C[CH]C1=O | CC(=O)C1CC(O)C[CH-]C1=O | 204.8 |
| [CH2]C(=O)C1CC(S)CCC1=O | [CH2-]C(=O)C1CC(S)CCC1=O | 237.7 |
| CC(=O)[C]1CC(S)CCC1=O | CC(=O)[C-]1CC(S)CCC1=O | 275.1 |
| CC(=O)C1CC([S])CCC1=O | CC(=O)C1CC([S-])CCC1=O | 262.2 |
| CC(=O)C1CC(S)C[CH]C1=O | CC(=O)C1CC(S)C[CH-]C1=O | 219.0 |